Conformers (calculated, isolated molecules, atoms numbered as in the SMILES, hydrogens last, ±0.1 kcal/mol):

Cc1ccc(/C=C/N(C)CC(=O)O)cc1:

{"conformer": "1", "shape": "C4-C5-C6-C7 -162°; C6-C7-N8-C9 -7°; C7-N8-C10-C11 78°; N8-C10-C11-O12 1°; C10-C11-O13-H28 -180°", "delta_e_kcal_per_mol": 0.00}
{"conformer": "2", "shape": "C4-C5-C6-C7 156°; C6-C7-N8-C9 6°; C7-N8-C10-C11 -78°; N8-C10-C11-O12 -1°; C10-C11-O13-H28 180°", "delta_e_kcal_per_mol": 0.01}
{"conformer": "3", "shape": "C4-C5-C6-C7 -20°; C6-C7-N8-C9 153°; C7-N8-C10-C11 72°; N8-C10-C11-O12 17°; C10-C11-O13-H28 -178°", "delta_e_kcal_per_mol": 0.08}

C=CO[C@H](/C=C/CC(C)=O)C1CC1:

{"conformer": "1", "shape": "C1-C2-O3-C4 7°; C2-O3-C4-C5 -81°; O3-C4-C5-C6 -5°; C5-C6-C7-C8 -105°; C6-C7-C8-C9 -49°", "delta_e_kcal_per_mol": 0.00}
{"conformer": "2", "shape": "C1-C2-O3-C4 1°; C2-O3-C4-C5 -77°; O3-C4-C5-C6 135°; C5-C6-C7-C8 -124°; C6-C7-C8-C9 169°", "delta_e_kcal_per_mol": 0.38}
{"conformer": "3", "shape": "C1-C2-O3-C4 5°; C2-O3-C4-C5 -78°; O3-C4-C5-C6 -20°; C5-C6-C7-C8 -119°; C6-C7-C8-C9 60°", "delta_e_kcal_per_mol": 0.60}
{"conformer": "4", "shape": "C1-C2-O3-C4 7°; C2-O3-C4-C5 -81°; O3-C4-C5-C6 -6°; C5-C6-C7-C8 -107°; C6-C7-C8-C9 -47°", "delta_e_kcal_per_mol": 0.63}
{"conformer": "5", "shape": "C1-C2-O3-C4 6°; C2-O3-C4-C5 -81°; O3-C4-C5-C6 -9°; C5-C6-C7-C8 -114°; C6-C7-C8-C9 80°", "delta_e_kcal_per_mol": 0.90}

CC#C[C@H]1C=CCC[C@@H]1B(O)O:

{"conformer": "1", "shape": "C8-C9-B10-O11 -160°; C9-B10-O11-H24 -1°; C9-B10-O12-H25 178°", "delta_e_kcal_per_mol": 0.00}
{"conformer": "2", "shape": "C8-C9-B10-O11 19°; C9-B10-O11-H24 178°; C9-B10-O12-H25 0°", "delta_e_kcal_per_mol": 0.01}
{"conformer": "3", "shape": "C8-C9-B10-O11 -82°; C9-B10-O11-H24 179°; C9-B10-O12-H25 -177°", "delta_e_kcal_per_mol": 5.43}

C=Cc1cc(C2CC2)oc1C1CC1:

{"conformer": "1", "shape": "C1-C2-C3-C4 2°; C4-C5-C6-C7 146°; O9-C10-C11-C12 -131°", "delta_e_kcal_per_mol": 0.00}
{"conformer": "2", "shape": "C1-C2-C3-C4 1°; C4-C5-C6-C7 -19°; O9-C10-C11-C12 131°", "delta_e_kcal_per_mol": 0.59}
{"conformer": "3", "shape": "C1-C2-C3-C4 1°; C4-C5-C6-C7 -90°; O9-C10-C11-C12 142°", "delta_e_kcal_per_mol": 1.86}
{"conformer": "4", "shape": "C1-C2-C3-C4 -160°; C4-C5-C6-C7 20°; O9-C10-C11-C12 -126°", "delta_e_kcal_per_mol": 2.02}